Proton affinities, calculated (isolated molecules, 298.15 K, from a machine-learned potential, ±0.5 kcal/mol)

COC=CO

{"ion_formed": "C[OH+]C=CO", "atom": "O", "proton_affinity_kcal_per_mol": 189.0}
{"ion_formed": "COC=C[OH2+]", "atom": "O", "proton_affinity_kcal_per_mol": 182.7}

NCNC(=O)OCC(=O)O

{"ion_formed": "[NH3+]CNC(=O)OCC(=O)O", "atom": "N", "proton_affinity_kcal_per_mol": 223.3}
{"ion_formed": "NCNC(=[OH+])OCC(=O)O", "atom": "O", "proton_affinity_kcal_per_mol": 216.3}

C=CCC(C(=O)NCF)S(C)(=O)=O

{"ion_formed": "C=CCC(C(=[OH+])NCF)S(C)(=O)=O", "atom": "O", "proton_affinity_kcal_per_mol": 206.1}

CC(=O)Nc1ccc(C(C)(C)C)cn1

{"ion_formed": "CC(=O)Nc1ccc(C(C)(C)C)c[nH+]1", "atom": "N", "proton_affinity_kcal_per_mol": 234.4}
{"ion_formed": "CC(=[OH+])Nc1ccc(C(C)(C)C)cn1", "atom": "O", "proton_affinity_kcal_per_mol": 227.6}